Computed electron affinities of radicals (isolated molecules, 298.15 K, from a machine-learned potential, ±2 kJ/mol)

radical,anion,electron affinity (kJ/mol)
[NH]C(=O)c1cnc(C(N)=O)cn1,[NH-]C(=O)c1cnc(C(N)=O)cn1,329
[CH2]S(=O)(=O)CNCN,[CH2-]S(=O)(=O)CNCN,241
CS(=O)(=O)[CH]NCN,CS(=O)(=O)[CH-]NCN,156
CS(=O)(=O)CNC[NH],CS(=O)(=O)CNC[NH-],174
[CH2]C(=O)Oc1ccc(C(C)C)[nH]1,[CH2-]C(=O)Oc1ccc(C(C)C)[nH]1,224
CC(=O)OC1=CC=C(C(C)C)[N]1,CC(=O)Oc1ccc(C(C)C)[n-]1,230
O=C(OCC(F)F)c1cc([S])nn1B(O)O,O=C(OCC(F)F)c1cc([S-])nn1B(O)O,284
[O]B(O)n1nc(S)cc1C(=O)OCC(F)F,O=C(OCC(F)F)c1cc(S)nn1B([O-])O,401
[C]#CCCOCN(C)C,[C-]#CCCOCN(C)C,288
[CH2]C(=O)OC(CN)CCN,[CH2-]C(=O)OC(CN)CCN,182
CC(=O)OC(C[NH])CCN,CC(=O)OC(C[NH-])CCN,129
CC(=O)OC(CN)CC[NH],CC(=O)OC(CN)CC[NH-],116
CC(C)C1CCC[C]1C(=O)O,CC(C)C1CCC[C-]1C(=O)O,153
CC(C)C1CCCC1C([O])=O,CC(C)C1CCCC1C(=O)[O-],330
[C]#CC1CCCC1CC,[C-]#CC1CCCC1CC,287